Computed enthalpies of isomers (gas phase, 298.15 K):

**C7H9NOS (±1.9 kJ/mol)**

isomer: enthalpy above the lowest of these (kJ/mol)
Oc1cccc(NCS)c1: 0
OCNc1cccc(S)c1: 4
NCOc1cccc(S)c1: 18
Nc1cccc(OCS)c1: 21
Cc1cccnc1[S@](C)=O: 76

**C12H14N6O5S (±4 kJ/mol)**

CC(=O)Nc1ccncc1C(=O)OCCn1cc(S(N)(=O)=O)nn1: 0
NC(=O)c1ccc(/N=N/COc2cc(S(N)(=O)=O)c(NO)[nH]2)cc1: 239

**C5H7F2NO2 (±0.8 kJ/mol)**

COCC(=O)/N=C/C(F)F: 0
COCC(=O)/N=C\C(F)F: 8

**C9H17NO3 (±1 kJ/mol)**

CN[C@H]1C[C@H](OC)CC[C@H]1C(=O)O: 0
CN[C@H]1C[C@@H](OC)CC[C@H]1C(=O)O: 4
CN[C@H]1C[C@@H](OC)CC[C@@H]1C(=O)O: 10
CN[C@H]1C[C@H](OC)CC[C@@H]1C(=O)O: 12

**C11H12O3 (±1 kJ/mol)**

O=C(O)/C=C/c1cccc(CCO)c1: 0
O=C(O)/C=C\c1cccc(CCO)c1: 17

**C6H6N4O (±2 kJ/mol)**

N#CCc1c[nH]c(=O)nc1N: 0
N#CCc1cc(C(N)=O)[nH]n1: 41